Reaction enthalpies from bond strengths (calculated, gas phase, 298.15 K, bond dissociation enthalpies in kJ/mol, machine-learned potential, ±3 kJ/mol)

Cc1ccc(-c2ccnc(O)c2)cc1 + ClCl -> Cc1ccc(Cl)cc1 + Oc1cc(Cl)ccn1
Broken: C-C in Cc1ccc(-c2ccnc(O)c2)cc1 496.4, Cl-Cl in ClCl 242.0
Formed: C-Cl in Cc1ccc(Cl)cc1 406.8, C-Cl in Oc1cc(Cl)ccn1 403.2
ΔH = 738.4 - 810.0 = -71.6 kJ/mol